## Deprotonation enthalpies, computed (gas phase, 298.15 K, machine-learned potential, ±0.6 kcal/mol)

### CC#CCc1cccc(OC(C)=O)c1

ion formed,atom,deprotonation enthalpy (kcal/mol)
[CH2-]C(=O)Oc1cccc(CC#CC)c1,C,360.9

### CP(C)NC(C(=O)O)C(F)F

ion formed,atom,deprotonation enthalpy (kcal/mol)
CP(C)NC(C(=O)[O-])C(F)F,O,329.6
CP(C)N[C-](C(=O)O)C(F)F,C,346.2

### Nc1ccc(Cc2ccccc2)cn1

ion formed,atom,deprotonation enthalpy (kcal/mol)
[NH-]c1ccc(Cc2ccccc2)cn1,N,360.4

### CC(C)(C)N1CCC(S)CC1

ion formed,atom,deprotonation enthalpy (kcal/mol)
CC(C)(C)N1CCC([S-])CC1,S,352.6

### COCNc1cccc(C(=O)OC)c1

ion formed,atom,deprotonation enthalpy (kcal/mol)
COC[N-]c1cccc(C(=O)OC)c1,N,355.7